**Calculated electron affinities of radicals (isolated molecules, 298.15 K, ±0.5 kcal/mol)**

| radical | anion | electron affinity (kcal/mol) |
| --- | --- | --- |
| [S]COc1ccccc1 | [S-]COc1ccccc1 | 58.2 |